Computed electron affinities of radicals (isolated molecules, 298.15 K, from a machine-learned potential, ±0.02 eV):

radical	anion	electron affinity (eV)
CP(C)COCO[CH]C(=O)O	CP(C)COCO[CH-]C(=O)O	1.705
CP(C)COCOCC([O])=O	CP(C)COCOCC(=O)[O-]	3.857
CP(C)COCO[CH]C=O	CP(C)COCO[CH-]C=O	1.737
CP(C)COCOCC[O]	CP(C)COCOCC[O-]	2.123
[CH2]S(=O)(=O)COCOCCCO	[CH2-]S(=O)(=O)COCOCCCO	2.717
CS(=O)(=O)[CH]OCOCCCO	CS(=O)(=O)[CH-]OCOCCCO	2.213
CS(=O)(=O)COCOCCC[O]	CS(=O)(=O)COCOCCC[O-]	2.540
[CH2]S(=O)(=O)COCOCF	[CH2-]S(=O)(=O)COCOCF	2.526
CS(=O)(=O)[CH]OCOCF	CS(=O)(=O)[CH-]OCOCF	2.117
[CH2]S(=O)COCOCc1cccs1	[CH2-]S(=O)COCOCc1cccs1	2.006
CS(=O)[CH]OCOCc1cccs1	CS(=O)[CH-]OCOCc1cccs1	1.683
CSCOCOCc1ccc([NH])cc1	CSCOCOCc1ccc([NH-])cc1	1.908
Cc1ccc(COCO[CH]S(C)=O)cc1	Cc1ccc(COCO[CH-]S(C)=O)cc1	1.505
[CH2]S(=O)COCOCc1ccc(C)cc1	[CH2-]S(=O)COCOCc1ccc(C)cc1	2.063